# Electron affinities of radicals (calculated, gas phase, 298.15 K, ±2 kJ/mol)

radical: anion | electron affinity (kJ/mol)
[CH2]C(=O)C1CCCN1C: [CH2-]C(=O)C1CCCN1C | 181.4
[CH2]C(=O)C1CCCNC1: [CH2-]C(=O)C1CCCNC1 | 188.6
CC(=O)[C]1CCCNC1: CC(=O)[C-]1CCCNC1 | 160.0
CC(=O)C1CCC[N]C1: CC(=O)C1CCC[N-]C1 | 110.9